Bond dissociation enthalpies of CS(=O)(=O)C1CC(Br)CO1 (calculated, gas phase, 298.15 K, ±0.5 kcal/mol):

bond: radicals formed; bond dissociation enthalpy (kcal/mol)
- C-H: [CH2]S(=O)(=O)C1CC(Br)CO1 + hydrogen atom ([H]); 104.8
- C-H: CS(=O)(=O)C1C[C](Br)CO1 + hydrogen atom ([H]); 98.3
- C-H: CS(=O)(=O)C1[CH]C(Br)CO1 + hydrogen atom ([H]); 96.3
- C-H: CS(=O)(=O)[C]1CC(Br)CO1 + hydrogen atom ([H]); 95.6
- C-H: CS(=O)(=O)C1CC(Br)[CH]O1 + hydrogen atom ([H]); 92.4
- C-S: methyl radical ([CH3]) + O=[S](=O)C1CC(Br)CO1; 71.8
- C-Br: CS(=O)(=O)C1C[CH]CO1 + bromine atom ([Br]); 68.9
- C-S: C[S](=O)=O + BrC1C[CH]OC1; 68.5